Calculated conformers (gas phase, atoms numbered as in the SMILES, hydrogens last, ±0.4 kJ/mol)

**c1ccc2c(c1)CCCNCC2**

| conformer | shape | relative energy (kJ/mol) |
| --- | --- | --- |
| 1 | differs in other angles | 0.00 |
| 2 | differs in other angles | 6.67 |

**c1ccc2c(c1)CCN(CCn1ncnn1)C2**

| conformer | shape | relative energy (kJ/mol) |
| --- | --- | --- |
| 1 | C8-N9-C10-C11 -72°; N9-C10-C11-N12 -52°; C10-C11-N12-N13 -65° | 0.00 |
| 2 | C8-N9-C10-C11 -169°; N9-C10-C11-N12 53°; C10-C11-N12-N13 -105° | 2.15 |
| 3 | C8-N9-C10-C11 74°; N9-C10-C11-N12 55°; C10-C11-N12-N13 -107° | 2.49 |
| 4 | C8-N9-C10-C11 79°; N9-C10-C11-N12 -179°; C10-C11-N12-N13 -72° | 4.21 |
| 5 | C8-N9-C10-C11 -165°; N9-C10-C11-N12 177°; C10-C11-N12-N13 -66° | 4.44 |

**c1ccc2c(c1)CCN[C@H]1SCCC[C@H]21**

| conformer | shape | relative energy (kJ/mol) |
| --- | --- | --- |
| 1 | differs in other angles | 0.00 |
| 2 | N9 on C10 equatorial; C4 on C15 equatorial | 3.81 |
| 3 | N9 on C10 equatorial; C4 on C15 equatorial | 10.03 |
| 4 | differs in other angles | 11.34 |
| 5 | differs in other angles | 12.97 |